# Bonds broken and formed (calculated, isolated molecules, 298.15 K, bond dissociation enthalpies in kcal/mol, ±0.6 kcal/mol)

COC(=O)CC=Cc1cccc(OC)c1 + Cl -> COC(=O)Cl + CC=Cc1cccc(OC)c1; broken C-C in COC(=O)CC=Cc1cccc(OC)c1 74.2, Cl-H in Cl 103.0; formed C-Cl in COC(=O)Cl 86.0, C-H in CC=Cc1cccc(OC)c1 82.7; ΔH 177.2 - 168.7 = 8.5 kcal/mol

CC(N)(C#N)c1ccc(N)cc1 + CCl -> C + CC(N)(C#N)c1ccc(N)c(Cl)c1; broken H-C in CC(N)(C#N)c1ccc(N)cc1 113.2, C-Cl in CCl 83.6; formed H-C in C 104.7, C-Cl in CC(N)(C#N)c1ccc(N)c(Cl)c1 98.4; ΔH 196.8 - 203.1 = -6.3 kcal/mol